## Computed geometry (isolated molecules, Å, at the energy minimum)

### C=CCC(=O)CCC(=O)OC(C)=O, C9H12O4

Rotational constants (GHz): 1.713, 0.369, 0.329

25
C=CCC(=O)CCC(=O)OC(C)=O C9H12O4
C -3.61 2.15 1.31
C -2.35 1.93 0.94
C -1.43 1.00 1.66
C -0.77 -0.02 0.75
O -0.81 0.07 -0.45
C -0.03 -1.14 1.44
C 0.68 -2.03 0.44
C 1.68 -1.23 -0.35
O 2.26 -0.26 0.06
O 1.90 -1.77 -1.57
C 2.54 -1.02 -2.57
C 2.13 0.41 -2.69
O 3.29 -1.60 -3.30
H -4.24 2.84 0.77
H -4.04 1.65 2.17
H -1.94 2.44 0.07
H -0.60 1.56 2.12
H -1.94 0.49 2.47
H -0.74 -1.72 2.03
H 0.68 -0.70 2.14
H 1.23 -2.83 0.94
H -0.02 -2.49 -0.26
H 2.23 0.70 -3.73
H 1.11 0.56 -2.33
H 2.79 1.02 -2.08

### CS(=O)(=O)c1ccc([C@@H](O)[C@@H]2CSC[C@H](S)c3c[nH]cc32)cc1, C16H19NO3S3

Rotational constants (GHz): 0.418, 0.105, 0.092

42
CS(=O)(=O)c1ccc([C@@H](O)[C@@H]2CSC[C@H](S)c3c[nH]cc32)cc1 C16H19NO3S3
C 1.10 -4.64 3.54
S 2.07 -3.94 2.24
O 1.96 -4.81 1.10
O 3.35 -3.61 2.78
C 1.23 -2.44 1.87
C 1.56 -1.28 2.55
C 0.90 -0.10 2.26
C -0.09 -0.08 1.27
C -0.75 1.22 0.90
O -0.96 1.97 2.08
C 0.13 2.01 -0.10
C -0.37 3.44 -0.30
S -2.15 3.65 -0.49
C -2.59 2.45 -1.78
C -1.58 2.34 -2.93
S -2.45 1.89 -4.47
C -0.43 1.42 -2.63
C 0.14 0.54 -3.53
N 1.19 -0.08 -2.92
C 1.31 0.37 -1.64
C 0.32 1.30 -1.41
C -0.42 -1.25 0.60
C 0.24 -2.44 0.89
H 1.59 -5.58 3.81
H 0.10 -4.83 3.18
H 1.10 -3.96 4.39
H 2.35 -1.31 3.30
H 1.14 0.81 2.78
H -1.71 1.00 0.42
H -1.62 2.64 1.87
H 1.11 2.09 0.38
H -0.14 4.04 0.58
H 0.15 3.89 -1.15
H -2.75 1.46 -1.35
H -3.54 2.81 -2.16
H -1.21 3.35 -3.16
H -2.80 0.66 -4.08
H -0.11 0.35 -4.56
H 1.78 -0.77 -3.34
H 2.07 -0.01 -0.97
H -1.18 -1.23 -0.17
H 0.01 -3.35 0.36